Computed conformers (gas phase, atoms numbered as in the SMILES, hydrogens last, ±0.4 kJ/mol):

**C=Cc1cc(C)cc(CC)c1**

| conformer | shape | energy above the lowest (kJ/mol) |
| --- | --- | --- |
| 1 | C1-C2-C3-C4 178°; C7-C8-C9-C10 82° | 0.0 |
| 2 | C1-C2-C3-C4 4°; C7-C8-C9-C10 88° | 0.1 |
| 3 | C1-C2-C3-C4 11°; C7-C8-C9-C10 -84° | 0.3 |
| 4 | C1-C2-C3-C4 6°; C7-C8-C9-C10 163° | 3.9 |

**C=Cc1cc(C=C)cc(C(=O)OC)c1**

| conformer | shape | energy above the lowest (kJ/mol) |
| --- | --- | --- |
| 1 | C1-C2-C3-C4 3°; C4-C5-C6-C7 -180°; C8-C9-C10-O11 -1°; C9-C10-O12-C13 180° | 0.0 |
| 2 | C1-C2-C3-C4 6°; C4-C5-C6-C7 -179°; C8-C9-C10-O11 179°; C9-C10-O12-C13 180° | 0.0 |
| 3 | C1-C2-C3-C4 -179°; C4-C5-C6-C7 177°; C8-C9-C10-O11 180°; C9-C10-O12-C13 -180° | 0.1 |
| 4 | C1-C2-C3-C4 -10°; C4-C5-C6-C7 11°; C8-C9-C10-O11 0°; C9-C10-O12-C13 -179° | 0.7 |

**C=Cc1cc(C=O)cc(OC(C)=O)c1**

| conformer | shape | energy above the lowest (kJ/mol) |
| --- | --- | --- |
| 1 | C1-C2-C3-C4 163°; C4-C5-C6-O7 179°; C8-C9-O10-C11 -126°; C9-O10-C11-C12 -179° | 0.0 |
| 2 | C1-C2-C3-C4 1°; C4-C5-C6-O7 -179°; C8-C9-O10-C11 123°; C9-O10-C11-C12 -179° | 0.3 |
| 3 | C1-C2-C3-C4 179°; C4-C5-C6-O7 0°; C8-C9-O10-C11 58°; C9-O10-C11-C12 -179° | 0.4 |
| 4 | C1-C2-C3-C4 8°; C4-C5-C6-O7 -1°; C8-C9-O10-C11 55°; C9-O10-C11-C12 -179° | 1.0 |
| 5 | C1-C2-C3-C4 9°; C4-C5-C6-O7 -1°; C8-C9-O10-C11 127°; C9-O10-C11-C12 179° | 1.3 |